**Electron affinities of radicals, computed (gas phase, 298.15 K, ±0.5 kcal/mol)**

| radical | anion | electron affinity (kcal/mol) |
| --- | --- | --- |
| [CH2]S(=O)(=O)CNC(=O)CC(=O)O | [CH2-]S(=O)(=O)CNC(=O)CC(=O)O | 67.9 |
| CS(=O)(=O)[CH]NC(=O)CC(=O)O | CS(=O)(=O)[CH-]NC(=O)CC(=O)O | 59.5 |
| CS(=O)(=O)C[N]C(=O)CC(=O)O | CS(=O)(=O)C[N-]C(=O)CC(=O)O | 101.6 |
| CS(=O)(=O)CNC(=O)[CH]C(=O)O | CS(=O)(=O)CNC(=O)[CH-]C(=O)O | 80.9 |
| CS(=O)(=O)CNC(=O)CC([O])=O | CS(=O)(=O)CNC(=O)CC(=O)[O-] | 104.4 |
| CON(SC)C([O])=O | CON(SC)C(=O)[O-] | 84.4 |
| C=Cc1ccc2c(c1)[N]C(CC)=N2 | C=Cc1ccc2nc(CC)[n-]c2c1 | 70.6 |
| C[CH]C(=O)Nc1cccc(C(C)=O)c1 | C[CH-]C(=O)Nc1cccc(C(C)=O)c1 | 44.7 |
| CCC(=O)[N]c1cccc(C(C)=O)c1 | CCC(=O)[N-]c1cccc(C(C)=O)c1 | 68.4 |
| [CH2]C(=O)c1cccc(NC(=O)CC)c1 | [CH2-]C(=O)c1cccc(NC(=O)CC)c1 | 50.9 |
| [CH2]C(=O)NCOC(=O)C(N)C(C)C | [CH2-]C(=O)NCOC(=O)C(N)C(C)C | 47.4 |
| CC(=O)[N]COC(=O)C(N)C(C)C | CC(=O)[N-]COC(=O)C(N)C(C)C | 74.5 |
| CC(=O)NCOC(=O)[C](N)C(C)C | CC(=O)NCOC(=O)[C-](N)C(C)C | 32.8 |
| [NH]CCC(N)CBr | [NH-]CCC(N)CBr | 30.6 |
| [NH]C(CBr)CCN | [NH-]C(CBr)CCN | 32.6 |
| [C]#CCC(=O)N(C)CNC(C)=O | [C-]#CCC(=O)N(C)CNC(C)=O | 89.7 |
| C#C[CH]C(=O)N(C)CNC(C)=O | C#C[CH-]C(=O)N(C)CNC(C)=O | 51.2 |
| C#CCC(=O)N(C)C[N]C(C)=O | C#CCC(=O)N(C)C[N-]C(C)=O | 74.9 |
| C#CCC(=O)N(C)CNC([CH2])=O | C#CCC(=O)N(C)CNC([CH2-])=O | 47.9 |
| [CH2]C(=O)CC=CCc1ccccc1 | [CH2-]C(=O)CC=CCc1ccccc1 | 49.6 |
| CC(=O)[CH]C=CCc1ccccc1 | CC(=O)[CH-]C=CCc1ccccc1 | 44.1 |
| [CH2]C(=O)Oc1ccncc1C#N | [CH2-]C(=O)Oc1ccncc1C#N | 66.5 |